# Bonds broken and formed (calculated, isolated molecules, 298.15 K, bond dissociation enthalpies in kJ/mol, machine-learned potential, ±2 kJ/mol)

C=C(C)C1C=C(P(C)C)C1 + CCl → C + C=C(CCl)C1C=C(P(C)C)C1
Broken: H-C in C=C(C)C1C=C(P(C)C)C1 371.8, C-Cl in CCl 349.7
Formed: H-C in C 438.0, C-Cl in C=C(CCl)C1C=C(P(C)C)C1 296.5
ΔH = 721.5 - 734.5 = -13.0 kJ/mol

CN=C(CC=O)CC(C)=O + ClCl → CC(=O)CCl + CN=C(Cl)CC=O
Broken: C-C in CN=C(CC=O)CC(C)=O 342.1, Cl-Cl in ClCl 242.0
Formed: C-Cl in CC(=O)CCl 318.9, C-Cl in CN=C(Cl)CC=O 358.9
ΔH = 584.1 - 677.8 = -93.7 kJ/mol

NCC(N)CS + [H][H] → NCCN + CS
Broken: C-C in NCC(N)CS 320.6, H-H in [H][H] 435.4
Formed: C-H in NCCN 380.1, C-H in CS 396.7
ΔH = 756.0 - 776.8 = -20.8 kJ/mol